# Computed heats of reaction (gas phase, 298.15 K, machine-learned potential, ±3 kJ/mol)

reaction	reaction enthalpy (kJ/mol)	ΔG (kJ/mol)
CC(=O)N1CCC(CN)CC1 + chlorine, ClCl -> CC(=O)N1CCC(Cl)(CN)CC1 + hydrogen chloride, Cl	-143.4	-138.3